Vibrations (computed, isolated molecules, harmonic):

CS(=O)(=O)[C@]12C[C@@H](Br)N[C@@]1(S(=O)(=O)c1nnco1)OCN2, C8H11BrN4O6S2:

Frequencies (harmonic, cm-1): 35, 58, 70, 82, 94, 100, 104, 117, 163, 168, 176, 204, 212, 242, 248, 259, 275, 284, 335, 343, 348, 370, 401, 413, 449, 465, 500, 517, 531, 560, 574, 618, 651, 660, 701, 713, 763, 797, 850, 868, 908, 955, 961, 965, 971, 974, 980, 993, 1000, 1003, 1042, 1057, 1115, 1122, 1137, 1165, 1180, 1185, 1197, 1206, 1230, 1246, 1270, 1290, 1314, 1336, 1344, 1375, 1385, 1403, 1418, 1457, 1469, 1472, 1480, 1504, 1527, 1536, 1549, 3065, 3074, 3105, 3152, 3168, 3174, 3175, 3188, 3303, 3478, 3628
Zero-point energy: 589 kJ/mol
Entropy at 298.15 K (vibrations below 60 cm^-1 counted as 60): 603.1 J/(mol K)
Rotational constants (GHz): 0.345, 0.192, 0.175

CS(=O)(=O)[C@]12C[C@H](C(F)F)CCO[C@H]1C2, C9H14F2O3S:

Frequencies (harmonic, cm-1): 41, 65, 85, 93, 130, 148, 196, 216, 231, 247, 259, 291, 310, 332, 365, 438, 444, 452, 464, 515, 531, 552, 573, 674, 764, 786, 796, 811, 862, 905, 918, 954, 970, 973, 986, 1020, 1044, 1069, 1074, 1098, 1103, 1147, 1160, 1167, 1183, 1206, 1227, 1238, 1293, 1319, 1321, 1330, 1344, 1352, 1366, 1388, 1394, 1400, 1421, 1428, 1437, 1460, 1465, 1481, 1494, 1507, 1521, 3038, 3045, 3046, 3062, 3069, 3088, 3095, 3098, 3112, 3147, 3152, 3167, 3177, 3246
Zero-point energy: 612 kJ/mol
Entropy at 298.15 K (vibrations below 60 cm^-1 counted as 60): 500.9 J/(mol K)
Rotational constants (GHz): 0.809, 0.396, 0.330

CS(=O)(=O)[C@]12C[C@H](C(F)F)CCO[C@@H]1C2, C9H14F2O3S:

Frequencies (harmonic, cm-1): 33, 60, 77, 134, 166, 187, 206, 215, 255, 257, 271, 317, 337, 366, 381, 406, 432, 459, 467, 500, 526, 562, 600, 617, 635, 769, 793, 822, 845, 907, 914, 938, 966, 974, 978, 1034, 1049, 1081, 1095, 1099, 1114, 1137, 1151, 1164, 1179, 1191, 1238, 1258, 1276, 1308, 1324, 1340, 1348, 1351, 1365, 1375, 1395, 1402, 1408, 1439, 1450, 1462, 1462, 1482, 1498, 1499, 1523, 2994, 3037, 3056, 3060, 3061, 3062, 3094, 3108, 3125, 3132, 3139, 3164, 3177, 3240
Zero-point energy: 612 kJ/mol
Entropy at 298.15 K (vibrations below 60 cm^-1 counted as 60): 492.6 J/(mol K)
Rotational constants (GHz): 0.838, 0.419, 0.357

CS(=O)(=O)[C@]12C[C@@H](C(F)F)CCO[C@H]1C2, C9H14F2O3S:

Frequencies (harmonic, cm-1): 37, 62, 67, 116, 146, 183, 192, 206, 233, 253, 274, 296, 322, 359, 370, 414, 443, 452, 476, 494, 518, 555, 560, 609, 705, 776, 810, 834, 882, 895, 928, 958, 969, 974, 982, 1044, 1065, 1077, 1093, 1103, 1113, 1140, 1154, 1169, 1173, 1196, 1216, 1263, 1290, 1305, 1321, 1326, 1346, 1352, 1367, 1390, 1394, 1405, 1414, 1427, 1448, 1459, 1464, 1477, 1483, 1495, 1511, 3022, 3031, 3045, 3063, 3063, 3081, 3092, 3098, 3108, 3150, 3152, 3168, 3177, 3251
Zero-point energy: 612 kJ/mol
Entropy at 298.15 K (vibrations below 60 cm^-1 counted as 60): 498.6 J/(mol K)
Rotational constants (GHz): 0.759, 0.444, 0.332